## Enthalpies of isomers of C11H16ClNO3S2, calculated (gas phase, 298.15 K, ±0.3 kcal/mol)

isomer	relative enthalpy (kcal/mol)
C#C[C@@H]1CS[C@@H]2C[C@@H](S(N)(=O)=O)CCCO[C@@]12Cl	1.8
C#C[C@@H]1CS[C@@H]2C[C@H](S(N)(=O)=O)CCCO[C@@]12Cl	1.5
C#C[C@@H]1CS[C@@H]2C[C@H](S(N)(=O)=O)CCCO[C@]12Cl	0.7
C#C[C@@H]1CS[C@@H]2C[C@@H](S(N)(=O)=O)CCCO[C@]12Cl	0.0